# Bond strengths, computed (gas phase, 298.15 K, ±1.8 kJ/mol)

## O=C=CS

bond,radicals formed,bond dissociation enthalpy (kJ/mol)
C-S,[CH]=C=O + [SH],323
C-H,O=C=[C]S + [H],379
S-H,O=C=C[S] + [H],305

## CCC1CN(N)CCO1

bond,radicals formed,bond dissociation enthalpy (kJ/mol)
C-C,[CH3] + [CH2]C1CN(N)CCO1,380
C-C,[CH2]C + NN1C[CH]OCC1,370
N-N,CCC1C[N]CCO1 + [NH2],267
C-H,[CH2]CC1CN(N)CCO1 + [H],425
C-H,C[CH]C1CN(N)CCO1 + [H],419
C-H,CC[C]1CN(N)CCO1 + [H],402
C-H,CCC1[CH]N(N)CCO1 + [H],393
N-H,CCC1CN([NH])CCO1 + [H],342
C-H,CCC1CN(N)[CH]CO1 + [H],393
C-H,CCC1CN(N)C[CH]O1 + [H],406

## CC(=O)C(C)C#N

bond,radicals formed,bond dissociation enthalpy (kJ/mol)
C-C,[CH3] + CC([C]=O)C#N,366
C-C,C[C]=O + C[CH]C#N,306
C-C,CC(=O)[CH]C#N + [CH3],329
C-C,C[CH]C(C)=O + [C]#N,457
C-H,[CH2]C(=O)C(C)C#N + [H],402
C-H,C[C](C#N)C(C)=O + [H],354
C-H,[CH2]C(C#N)C(C)=O + [H],431

## Cc1cn[nH]c1N

bond,radicals formed,bond dissociation enthalpy (kJ/mol)
C-C,[CH3] + Nc1[c]cn[nH]1,462
C-N,Cc1[c][nH]nc1 + [NH2],454
C-H,[CH2]c1cn[nH]c1N + [H],377
C-H,Cc1[c]n[nH]c1N + [H],486
N-H,CC1=C(N)[N]N=C1 + [H],375
N-H,Cc1cn[nH]c1[NH] + [H],343

## CC#CCC(O)C#N

bond,radicals formed,bond dissociation enthalpy (kJ/mol)
C-C,[CH3] + [C]#CCC(O)C#N,530
C-C,[C]#CC + [CH2]C(O)C#N,530
C-C,[CH2]C#CC + N#C[CH]O,283
C-O,CC#CC[CH]C#N + [OH],363
C-C,CC#CC[CH]O + [C]#N,475
C-H,[CH2]C#CCC(O)C#N + [H],384
C-H,CC#C[CH]C(O)C#N + [H],381
C-H,CC#CC[C](O)C#N + [H],365
O-H,CC#CCC([O])C#N + [H],458

## C=CC[SiH2]CC=O

bond,radicals formed,bond dissociation enthalpy (kJ/mol)
C-C,[CH]=C + [CH2][SiH2]CC=O,416
C-Si,[CH2]C=C + O=CC[SiH2],315
C-Si,C=CC[SiH2] + [CH2]C=O,353
C-C,[CH2][SiH2]CC=C + [CH]=O,351
C-H,[CH]=CC[SiH2]CC=O + [H],467
C-H,C=[C]C[SiH2]CC=O + [H],449
C-H,C=C[CH][SiH2]CC=O + [H],363
Si-H,C=CC[SiH]CC=O + [H],389
C-H,C=CC[SiH2][CH]C=O + [H],396
C-H,C=CC[SiH2]C[C]=O + [H],372

## COCC1OC1C

bond,radicals formed,bond dissociation enthalpy (kJ/mol)
C-O,[CH3] + CC1OC1C[O],352
C-O,C[O] + [CH2]C1OC1C,345
C-C,[CH2]OC + CC1[CH]O1,385
C-C,COCC1[CH]O1 + [CH3],403
C-H,[CH2]OCC1OC1C + [H],403
C-H,CO[CH]C1OC1C + [H],393
C-H,COC[C]1OC1C + [H],434
C-H,COCC1O[C]1C + [H],426
C-H,[CH2]C1OC1COC + [H],417

## C#CCSCOC(C)=O

bond,radicals formed,bond dissociation enthalpy (kJ/mol)
C-C,[C]#C + [CH2]SCOC(C)=O,488
C-S,C#C[CH2] + CC(=O)OC[S],255
C-S,C#CC[S] + [CH2]OC(C)=O,308
C-O,C#CCS[CH2] + CC([O])=O,339
C-O,C#CCSC[O] + C[C]=O,405
C-C,C#CCSCO[C]=O + [CH3],394
C-H,[C]#CCSCOC(C)=O + [H],559
C-H,C#C[CH]SCOC(C)=O + [H],350
C-H,C#CCS[CH]OC(C)=O + [H],397
C-H,C#CCSCOC([CH2])=O + [H],412